Reaction energies (calculated, gas phase, 298.15 K, ±3 kJ/mol)

reaction: heat of reaction (kJ/mol), Gibbs energy of reaction (kJ/mol), log10 K
- COC(=O)CS(=O)(=O)O + O = O=C(O)CS(=O)(=O)O + CO: 25.7, 20.0, -3.5
- CNC(=O)CS(=O)(=O)O + O = O=C(O)CS(=O)(=O)O + CN: 45.8, 42.4, -7.4
- CS(=O)(=O)O + O=C=O = O=C(O)CS(=O)(=O)O: 38.4, 85.6, -15.0
- O=C(O)C(Cl)S(=O)(=O)O + Cl = O=C(O)CS(=O)(=O)O + ClCl: 83.9, 81.2, -14.2
- CC(=O)O + CS(=O)(=O)O = O=C(O)CS(=O)(=O)O + C: 0.4, 14.1, -2.5
- CCS(=O)(=O)O + O=CO = O=C(O)CS(=O)(=O)O + C: -26.5, -15.4, 2.7
- COC(O)F + Cl = COC(F)Cl + O: 25.3, 22.5, -3.9
- COC(F)(Cl)Cl + Cl = COC(F)Cl + ClCl: 106.9, 103.1, -18.1
- FC(Cl)OCCl + Cl = COC(F)Cl + ClCl: 115.6, 112.2, -19.7
- CC + CCC(N)CC(C)=O = CCCC(N)CC(C)=O + C: -11.1, -8.1, 1.4
- CCCC(N)CC(C)(O)C#N = CCCC(N)CC(C)=O + C#N: 48.5, -4.6, 0.8
- CC(=O)CC(N)CCCCl + Cl = CCCC(N)CC(C)=O + ClCl: 119.7, 116.0, -20.3
- CCCC(N)CC(C)=NO + O = CCCC(N)CC(C)=O + NO: 38.5, 32.7, -5.7
- CCCC(N)CC(C)(O)OC = CCCC(N)CC(C)=O + CO: 44.5, -15.3, 2.7
- CCCC(N)CC(C)O = CCCC(N)CC(C)=O + [H][H]: 50.5, 10.9, -1.9
- CC(=O)CCN + CCCC = CCCC(N)CC(C)=O + C: -23.2, -15.8, 2.8
- CCCC(N)CC(C)=NC + O = CCCC(N)CC(C)=O + CN: 0.0, -5.6, 1.0